Conformers, calculated (isolated molecules, atoms numbered as in the SMILES, hydrogens last, machine-learned potential, ±0.004 eV)

CN(C)[C@@](N)(C#N)CS(C)(=O)=O

| conformer | shape | ΔE (eV) |
| --- | --- | --- |
| 1 | C1-N2-C4-N5 61°; N2-C4-N5-H19 -179°; N2-C4-C8-S9 -175°; C4-C8-S9-C10 84°; hydrogen bond N5-H···O12 2.09 Å | 0.000 |
| 2 | C1-N2-C4-N5 -171°; N2-C4-N5-H19 -61°; N2-C4-C8-S9 60°; C4-C8-S9-C10 -78°; hydrogen bond N5-H···O12 2.07 Å | 0.021 |
| 3 | C1-N2-C4-N5 -61°; N2-C4-N5-H19 -172°; N2-C4-C8-S9 -169°; C4-C8-S9-C10 85°; hydrogen bond N5-H···O12 2.08 Å | 0.021 |
| 4 | C1-N2-C4-N5 -53°; N2-C4-N5-H19 -54°; N2-C4-C8-S9 52°; C4-C8-S9-C10 157°; hydrogen bond N5-H···O11 2.14 Å | 0.048 |
| 5 | C1-N2-C4-N5 -55°; N2-C4-N5-H19 -72°; N2-C4-C8-S9 55°; C4-C8-S9-C10 161°; hydrogen bond N5-H···O12 2.12 Å | 0.092 |

CN(C)CC(N)(C#N)C#N

| conformer | shape | ΔE (eV) |
| --- | --- | --- |
| 1 | C1-N2-C4-C5 104°; N2-C4-C5-N6 57°; C4-C5-N6-H19 -56° | 0.000 |
| 2 | C1-N2-C4-C5 114°; N2-C4-C5-N6 180°; C4-C5-N6-H19 -176° | 0.083 |
| 3 | C1-N2-C4-C5 164°; N2-C4-C5-N6 -163°; C4-C5-N6-H19 -172° | 0.134 |
| 4 | C1-N2-C4-C5 -69°; N2-C4-C5-N6 179°; C4-C5-N6-H19 -178° | 0.169 |
| 5 | C1-N2-C4-C5 -63°; N2-C4-C5-N6 -52°; C4-C5-N6-H19 -57° | 0.186 |

CN(C)C[C@@](N)(C#N)[C@@H]1CO1

| conformer | shape | ΔE (eV) |
| --- | --- | --- |
| 1 | C1-N2-C4-C5 143°; N2-C4-C5-N6 -51°; C4-C5-N6-H20 -71°; C4-C5-C9-C10 150° | 0.000 |
| 2 | C1-N2-C4-C5 104°; N2-C4-C5-N6 -179°; C4-C5-N6-H20 -63°; C4-C5-C9-C10 150° | 0.031 |
| 3 | C1-N2-C4-C5 76°; N2-C4-C5-N6 161°; C4-C5-N6-H20 -179°; C4-C5-C9-C10 -111° | 0.033 |
| 4 | C1-N2-C4-C5 104°; N2-C4-C5-N6 -178°; C4-C5-N6-H20 163°; C4-C5-C9-C10 148° | 0.043 |

CN(C)C[C@@](N)(C#N)[C@H]1CO1

| conformer | shape | ΔE (eV) |
| --- | --- | --- |
| 1 | C1-N2-C4-C5 -99°; N2-C4-C5-N6 -57°; C4-C5-N6-H20 176°; C4-C5-C9-C10 88° | 0.000 |
| 2 | C1-N2-C4-C5 -128°; N2-C4-C5-N6 61°; C4-C5-N6-H20 -57°; C4-C5-C9-C10 -136° | 0.063 |
| 3 | C1-N2-C4-C5 -132°; N2-C4-C5-N6 57°; C4-C5-N6-H20 -168°; C4-C5-C9-C10 91° | 0.084 |
| 4 | C1-N2-C4-C5 -97°; N2-C4-C5-N6 -54°; C4-C5-N6-H20 170°; C4-C5-C9-C10 -39° | 0.102 |
| 5 | C1-N2-C4-C5 -134°; N2-C4-C5-N6 -174°; C4-C5-N6-H20 62°; C4-C5-C9-C10 -53° | 0.145 |

CN(C)C[C@@](N)(C#N)CO

| conformer | shape | ΔE (eV) |
| --- | --- | --- |
| 1 | C1-N2-C4-C5 -85°; N2-C4-C5-N6 -48°; C4-C5-N6-H19 159°; C4-C5-C9-O10 64°; C5-C9-O10-H23 45°; hydrogen bond N6-H···N2 2.24 Å; hydrogen bond O10-H···N6 2.21 Å | 0.000 |
| 2 | C1-N2-C4-C5 -153°; N2-C4-C5-N6 169°; C4-C5-N6-H19 177°; C4-C5-C9-O10 -69°; C5-C9-O10-H23 53°; hydrogen bond O10-H···N2 1.96 Å | 0.068 |
| 3 | C1-N2-C4-C5 -92°; N2-C4-C5-N6 68°; C4-C5-N6-H19 151°; C4-C5-C9-O10 73°; C5-C9-O10-H23 -53°; hydrogen bond N6-H···O10 2.28 Å; hydrogen bond O10-H···N2 1.93 Å | 0.093 |
| 4 | C1-N2-C4-C5 100°; N2-C4-C5-N6 -177°; C4-C5-N6-H19 72°; C4-C5-C9-O10 179°; C5-C9-O10-H23 75° | 0.106 |

CN(C)C[C@@](N)(C#N)S(C)(=O)=O

| conformer | shape | ΔE (eV) |
| --- | --- | --- |
| 1 | C1-N2-C4-C5 -134°; N2-C4-C5-N6 179°; C4-C5-N6-H21 -55°; C4-C5-S9-C10 -80° | 0.000 |
| 2 | C1-N2-C4-C5 137°; N2-C4-C5-N6 -54°; C4-C5-N6-H21 -63°; C4-C5-S9-C10 -173° | 0.073 |
| 3 | C1-N2-C4-C5 -134°; N2-C4-C5-N6 178°; C4-C5-N6-H21 64°; C4-C5-S9-C10 -84° | 0.101 |
| 4 | C1-N2-C4-C5 -80°; N2-C4-C5-N6 -45°; C4-C5-N6-H21 148°; C4-C5-S9-C10 173°; hydrogen bond N6-H···N2 2.18 Å | 0.115 |
| 5 | C1-N2-C4-C5 -96°; N2-C4-C5-N6 -56°; C4-C5-N6-H21 170°; C4-C5-S9-C10 62° | 0.120 |